Computed conformers (isolated molecules, atoms numbered as in the SMILES, hydrogens last, machine-learned potential, ±0.4 kJ/mol)

CS(=O)(=O)CBCCO

conformer,shape,ΔE (kJ/mol)
1,C1-S2-C5-B6 85°; S2-C5-B6-C7 105°; C5-B6-C7-C8 -5°; B6-C7-C8-O9 66°; C7-C8-O9-H20 177°,0.00
2,C1-S2-C5-B6 -61°; S2-C5-B6-C7 -176°; C5-B6-C7-C8 -121°; B6-C7-C8-O9 48°; C7-C8-O9-H20 -176°,2.56
3,C1-S2-C5-B6 62°; S2-C5-B6-C7 170°; C5-B6-C7-C8 125°; B6-C7-C8-O9 -50°; C7-C8-O9-H20 177°,2.70

CS(=O)(=O)CB[SiH3]

conformer,shape,ΔE (kJ/mol)
1,C1-S2-C5-B6 180°; S2-C5-B6-Si7 0°,0.00
2,C1-S2-C5-B6 72°; S2-C5-B6-Si7 13°,1.77
3,C1-S2-C5-B6 180°; S2-C5-B6-Si7 180°,2.66
4,C1-S2-C5-B6 -179°; S2-C5-B6-Si7 -1°,3.49
5,C1-S2-C5-B6 180°; S2-C5-B6-Si7 -180°,3.74

CS(=O)(=O)CBc1ccc(Cl)cc1

conformer,shape,ΔE (kJ/mol)
1,C1-S2-C5-B6 -180°; S2-C5-B6-C7 -180°; C5-B6-C7-C8 0°,0.00
2,C1-S2-C5-B6 168°; S2-C5-B6-C7 85°; C5-B6-C7-C8 175°,0.48
3,C1-S2-C5-B6 63°; S2-C5-B6-C7 96°; C5-B6-C7-C8 174°,0.66
4,C1-S2-C5-B6 57°; S2-C5-B6-C7 88°; C5-B6-C7-C8 -6°,0.69
5,C1-S2-C5-B6 -62°; S2-C5-B6-C7 -177°; C5-B6-C7-C8 179°,1.26

C[S@@](=O)BCC(C)(C)C

conformer,shape,ΔE (kJ/mol)
1,C1-S2-B4-C5 -139°; S2-B4-C5-C6 110°; B4-C5-C6-C7 -168°,0.00
2,C1-S2-B4-C5 46°; S2-B4-C5-C6 -128°; B4-C5-C6-C7 -65°,9.94